# Bonds broken and formed, computed (isolated molecules, 298.15 K, bond dissociation enthalpies in kJ/mol, ±2 kJ/mol)

CC#CC=C(C)N + hydrogen chloride (Cl) → NCl + CC#CC=CC: ΔH 157.9 kJ/mol
  broken: N-C in CC#CC=C(C)N 442.4, Cl-H in hydrogen chloride (Cl) 431.1
  formed: N-Cl in NCl 256.4, C-H in CC#CC=CC 459.2

CC(=CB(O)O)CCO + hydrogen bromide (Br) → CC(Br)=CB(O)O + ethanol (CCO): ΔH 22.3 kJ/mol
  broken: C-C in CC(=CB(O)O)CCO 412.0, Br-H in hydrogen bromide (Br) 364.7
  formed: C-Br in CC(Br)=CB(O)O 328.1, C-H in ethanol (CCO) 426.3

CC(=CC#N)c1ccco1 + hydrogen ([H][H]) → furan (c1ccoc1) + CC=CC#N: ΔH 5.0 kJ/mol
  broken: C-C in CC(=CC#N)c1ccco1 530.6, H-H in hydrogen ([H][H]) 435.4
  formed: C-H in furan (c1ccoc1) 501.7, C-H in CC=CC#N 459.3